Geometry (computed, gas phase, Å, at the energy minimum):

12
C3H3N5S
N -0.616 1.585 -0.011
C 0.031 -0.787 0.261
H -1.432 1.436 -0.586
N -0.818 -1.782 0.172
N 1.396 2.456 -1.221
C -0.338 0.501 0.933
S 1.496 -1.144 -0.516
C 0.444 2.052 -0.694
H 0.455 0.836 1.597
N 0.906 -2.658 -0.940
N -0.287 -2.823 -0.514
H -1.236 0.328 1.520

Structure: N#CNCc1nnns1

21
C6H3F6N5O
C 2.365 -0.344 0.059
O 1.211 0.094 0.658
N -1.288 -0.617 3.379
F 3.266 -0.464 1.000
F 1.313 2.925 -0.182
C 0.401 2.704 -1.131
N -1.408 1.042 -1.541
N -1.948 -1.903 1.330
N -1.738 -0.167 -1.197
N -0.786 -0.638 -0.372
C -0.969 -1.929 0.270
C 0.164 0.303 -0.178
H -2.894 -1.747 1.015
C -0.242 1.373 -0.931
F -0.497 3.682 -1.080
H -1.303 -2.623 -0.493
F 2.175 -1.529 -0.521
H -0.010 -2.243 0.670
F 1.017 2.782 -2.312
C -1.619 -1.194 2.429
F 2.790 0.494 -0.868

Structure: N#CNCn1nnc(C(F)(F)F)c1OC(F)(F)F

25
C7H12N4OS
H 0.854 -2.434 1.596
C -1.804 0.146 0.218
H -2.770 1.408 -1.062
C -0.921 -0.579 -0.812
N -2.297 1.460 -0.170
H -1.290 0.245 1.174
C 1.877 -2.412 -0.458
H -1.287 -0.318 -1.806
N 2.038 -0.029 3.073
H -0.955 2.659 0.842
H 0.833 1.257 0.698
N 1.303 -1.285 0.056
H 0.986 -0.492 -1.786
H 2.066 1.231 -0.548
C 1.001 1.097 -0.368
N 0.826 -1.438 1.378
H -2.679 -0.478 0.402
C 1.525 -0.712 2.289
S 0.123 2.389 -1.268
C -1.342 2.526 -0.169
C 0.593 -0.314 -0.783
H 2.105 -2.318 -1.525
O 2.110 -3.402 0.203
H -1.830 3.449 -0.475
H -1.063 -1.656 -0.702

Structure: N#CNN(C=O)[C@H]1CCNCSC1

43
C13H22N4O3S
H -0.342 2.048 -1.380
H 3.301 0.141 -1.155
C 2.531 0.839 -3.041
H -0.946 -3.324 2.911
C 3.016 3.610 -4.647
C -3.101 -1.762 3.710
C -0.585 -1.309 2.249
H -2.253 -2.010 1.065
O -3.138 0.140 -0.361
H 0.935 0.239 0.186
H 3.462 1.353 -3.286
H -1.826 -2.748 5.147
C -3.012 -0.705 2.612
C -0.689 -2.358 3.354
H 0.914 -1.227 -2.470
C -1.750 -1.977 4.381
H -3.444 -2.705 3.276
H 0.347 3.366 -3.125
H -1.221 -0.666 -1.631
C -1.946 -1.102 1.591
N 1.162 2.863 -3.452
H -2.738 0.258 3.047
H 2.668 4.059 -2.741
H -0.252 -0.358 2.671
H 0.148 -1.620 1.503
C 1.454 -0.884 -1.581
O -1.351 1.339 0.897
N 2.192 3.829 -3.606
N 3.719 3.466 -5.560
H -1.447 -1.054 4.884
C 0.588 1.493 -1.465
H 3.411 -1.030 -2.460
H -3.972 -0.581 2.113
N -0.778 -0.447 -0.750
C 2.774 -0.265 -2.019
O 1.759 2.276 -1.177
H 1.613 -1.758 -0.949
C 0.570 0.111 -0.834
H -3.849 -1.460 4.444
S -1.879 0.139 0.319
H 0.283 -2.478 3.834
H 2.143 0.422 -3.971
C 1.529 1.837 -2.531

Structure: N#CNN[C@]12CCC[C@H](NS(=O)(=O)C3CCCCC3)[C@H]1O2

22
C6H12N4
C -0.622 -1.516 -1.261
N 1.857 0.380 4.217
H -1.404 -2.107 -1.736
C -1.141 -0.905 0.040
H 1.797 -0.117 -1.252
C -0.110 -0.438 -2.211
H -0.948 0.178 -2.551
H -1.423 -1.680 0.754
N 0.382 1.036 -0.270
H 0.337 -0.889 -3.098
C -0.072 -0.013 0.647
H 1.226 1.273 -2.160
H -0.424 1.611 -0.507
C 0.906 0.459 -1.511
H 0.808 -0.619 0.885
H 0.967 1.898 1.724
H -2.033 -0.301 -0.162
N -0.542 0.556 1.896
N 0.423 1.444 2.454
H -1.378 1.107 1.741
H 0.194 -2.204 -1.025
C 1.199 0.849 3.384

Structure: N#CNN[C@H]1CCCCN1

24
C9H10ClN3O
H 1.205 -2.607 -1.337
H 0.439 2.355 3.028
O 0.544 -1.937 -1.518
H -2.513 -1.299 -0.428
H -1.232 0.623 3.659
C 0.518 1.754 0.976
N 0.462 0.931 -1.334
C -1.345 -0.155 1.667
H -1.238 -2.990 -1.530
N 3.806 0.560 -1.132
C 0.057 1.671 2.284
H -0.510 -2.764 0.073
H 1.556 2.248 -2.397
C -0.932 -0.097 0.338
N 1.618 1.717 -1.545
H -1.561 -0.502 -1.666
C -0.873 0.711 2.646
H 0.599 -0.007 -1.698
C 0.036 0.872 0.014
C -1.500 -1.020 -0.708
C -0.691 -2.292 -0.894
C 2.801 1.096 -1.355
H 1.255 2.491 0.701
Cl -2.500 -1.359 2.159

Structure: N#CNNc1cccc(Cl)c1CCO